## Vibrations of C/C(=C\N)Cc1ccccc1, C10H13N, computed (isolated molecules, harmonic)

Harmonic vibrations (cm^-1): 19, 50, 62, 87, 217, 244, 266, 299, 352, 383, 411, 467, 474, 577, 616, 629, 676, 711, 753, 814, 825, 860, 887, 922, 944, 988, 1004, 1018, 1022, 1050, 1050, 1097, 1125, 1171, 1186, 1197, 1218, 1227, 1293, 1317, 1344, 1368, 1397, 1429, 1475, 1487, 1490, 1501, 1531, 1633, 1652, 1655, 1746, 3017, 3024, 3067, 3083, 3105, 3168, 3169, 3171, 3184, 3193, 3205, 3559, 3661
Zero-point energy: 129.8 kcal/mol
Entropy at 298.15 K (vibrations below 60 cm^-1 counted as 60): 434.6 J/(mol K)
Rotational constants (GHz): 2.551, 0.588, 0.543